Geometry and vibrations, calculated (isolated molecules, Å, at the energy minimum):

**C1CCN[C@H](S[C@@]23NCCCO[C@@H]2CCS3)CC1, C13H24N2OS2**

Frequencies (harmonic, cm-1): 22, 36, 46, 77, 98, 130, 150, 155, 183, 221, 238, 266, 280, 306, 319, 331, 346, 363, 378, 388, 409, 444, 482, 498, 518, 594, 596, 621, 673, 704, 717, 721, 772, 784, 828, 838, 848, 866, 878, 885, 894, 904, 938, 948, 958, 982, 993, 1011, 1013, 1036, 1056, 1061, 1067, 1100, 1109, 1147, 1150, 1158, 1167, 1188, 1198, 1202, 1221, 1229, 1257, 1267, 1282, 1285, 1288, 1306, 1316, 1317, 1325, 1340, 1361, 1363, 1378, 1379, 1388, 1394, 1400, 1400, 1407, 1426, 1472, 1474, 1483, 1484, 1493, 1495, 1497, 1498, 1504, 1504, 1512, 1521, 2960, 2974, 2998, 3006, 3022, 3026, 3034, 3037, 3040, 3050, 3066, 3067, 3068, 3069, 3079, 3087, 3089, 3092, 3097, 3110, 3120, 3139, 3523, 3538
Zero-point energy: 974 kJ/mol
Entropy at 298.15 K (vibrations below 60 cm^-1 counted as 60): 557.7 J/(mol K)
Rotational constants (GHz): 0.689, 0.220, 0.191

42
C13H24N2OS2
H -1.8484 1.4192 3.8124
H 2.9634 1.8224 2.8177
C 2.1282 1.1396 2.6465
H 0.1534 -2.1853 -4.9560
C 0.0544 0.9219 1.1347
C 1.3696 0.9248 3.9664
C -0.5045 -1.9624 -1.7951
H 0.9574 -0.0817 3.9918
H -0.4943 1.4940 0.3745
C 0.3974 -1.7636 -3.9820
H -1.7080 -3.7397 -1.6252
S -2.3308 -0.2624 -0.7299
H 0.4888 -2.3888 -1.6127
H -3.2929 -1.9496 -2.1510
C -2.8533 -1.9503 -1.1565
H 0.9440 2.7300 1.8180
H 1.8906 1.8682 0.6275
C 1.0285 0.4147 -2.8078
H 1.2207 -2.3492 -3.5567
C -0.5663 -0.5334 -1.1777
O -0.7623 -1.9455 -3.1810
N -0.7465 0.5856 2.2974
H -1.2876 -2.9638 -0.0830
H 2.0716 1.0081 4.7978
H -1.2174 2.6247 2.7057
C -1.5826 -2.7849 -1.1162
H -1.6237 0.1947 1.9814
C 1.2836 1.7338 1.5228
C 0.2306 1.9185 4.1793
H 0.0457 0.2206 -4.7005
H -0.9773 0.7905 -2.6315
H -3.5931 -2.2799 -0.4318
C -0.9716 1.6889 3.2256
H 2.5654 0.1948 2.3155
N -0.1948 0.5755 -2.0265
H 1.7602 -0.1031 -2.1847
H -0.1156 1.8398 5.2105
H 1.7299 -0.2795 -4.7242
C 0.8116 -0.3122 -4.1311
S 0.5344 -0.6187 0.2833
H 1.4341 1.4070 -3.0098
H 0.6074 2.9369 4.0618

**C1CCN[C@]23CCSC[C@H]2CCC[C@H]3CC1, C14H25NS**

Frequencies (harmonic, cm-1): 79, 104, 126, 150, 174, 192, 211, 235, 277, 289, 312, 321, 327, 346, 400, 402, 441, 457, 469, 484, 515, 542, 568, 628, 667, 673, 712, 737, 751, 757, 816, 840, 868, 876, 899, 916, 919, 937, 960, 979, 987, 1000, 1030, 1043, 1048, 1072, 1082, 1094, 1110, 1120, 1140, 1145, 1156, 1157, 1182, 1203, 1217, 1221, 1246, 1256, 1258, 1281, 1291, 1303, 1309, 1320, 1322, 1337, 1351, 1358, 1370, 1378, 1380, 1382, 1388, 1392, 1396, 1400, 1406, 1416, 1455, 1469, 1476, 1480, 1490, 1494, 1495, 1498, 1504, 1508, 1512, 1519, 2986, 3008, 3014, 3017, 3019, 3020, 3022, 3023, 3031, 3032, 3036, 3053, 3057, 3059, 3060, 3062, 3069, 3071, 3073, 3078, 3083, 3100, 3115, 3117, 3532
Zero-point energy: 990 kJ/mol
Entropy at 298.15 K (vibrations below 60 cm^-1 counted as 60): 487.1 J/(mol K)
Rotational constants (GHz): 0.789, 0.372, 0.319

41
C14H25NS
H 0.4565 1.5664 2.6623
H 1.5407 -2.3216 0.6983
H 0.7350 1.8413 -1.2262
C -1.3676 1.1226 0.5479
C 1.9870 0.4297 -2.2887
H -0.1034 -1.4196 2.3761
C -2.6927 1.4547 -0.1343
N -0.4610 0.1555 -1.5164
C 0.4784 -0.5174 2.1673
H 3.3922 -1.8277 -0.8943
C -0.6722 -0.1057 -0.0856
H 1.4579 -0.6683 2.6285
S -3.9200 0.1314 -0.0153
C -2.9119 -1.1858 -0.7285
H 2.4387 1.0917 -3.0312
H -3.5026 -2.0958 -0.6288
H 0.2564 1.5290 -2.8721
C -1.5782 -1.3439 -0.0085
H 2.9076 1.1391 -0.4856
H -1.0427 -2.1930 -0.4448
C 2.9965 0.2722 -1.1450
H -2.2437 0.1950 2.2846
C 2.9147 -1.0232 -0.3298
H -1.9666 1.9114 2.4497
H -2.7669 -0.9883 -1.7893
C 0.6611 -0.3430 0.6615
C 1.4973 -1.4598 0.0284
H 1.8370 -0.5277 -2.7991
H -0.7052 1.9793 0.3664
H -0.3756 0.5619 3.8366
C -1.5272 0.9882 2.0637
H 3.5065 -0.8953 0.5803
H 1.0158 -1.8152 -0.8844
H 4.0029 0.3306 -1.5634
H -1.7728 -1.5957 1.0329
H -2.5271 1.6812 -1.1855
H 1.2119 0.5960 0.5468
H -3.1519 2.3217 0.3418
C 0.6107 1.0425 -1.9598
C -0.2070 0.7022 2.7679
H -0.4083 -0.7166 -2.0244

**C1CCN[C@]23CCSC[C@H]2CCC[C@@H]3CC1, C14H25NS**

Frequencies (harmonic, cm-1): 81, 112, 132, 148, 169, 189, 229, 246, 256, 280, 300, 329, 333, 354, 381, 389, 416, 434, 476, 484, 519, 538, 567, 621, 640, 706, 722, 769, 788, 802, 816, 833, 840, 868, 886, 891, 930, 938, 949, 966, 981, 1012, 1019, 1040, 1046, 1065, 1074, 1095, 1114, 1121, 1133, 1145, 1165, 1169, 1185, 1200, 1219, 1223, 1231, 1252, 1271, 1279, 1283, 1300, 1309, 1322, 1332, 1342, 1353, 1356, 1363, 1372, 1383, 1391, 1394, 1395, 1400, 1410, 1416, 1421, 1469, 1475, 1479, 1480, 1487, 1491, 1495, 1501, 1510, 1512, 1514, 1526, 2965, 3004, 3005, 3015, 3029, 3030, 3032, 3038, 3040, 3043, 3045, 3047, 3050, 3054, 3055, 3065, 3067, 3078, 3097, 3098, 3103, 3108, 3140, 3147, 3542
Zero-point energy: 991 kJ/mol
Entropy at 298.15 K (vibrations below 60 cm^-1 counted as 60): 486.8 J/(mol K)
Rotational constants (GHz): 0.731, 0.398, 0.327

41
C14H25NS
C 1.8725 -1.1266 -1.2148
H -2.9293 -0.6297 0.6117
H 1.6860 0.2281 2.1190
H 2.7884 -0.5290 -1.1149
H -2.1045 -1.6202 -2.5651
H -0.2907 -1.1503 -3.9682
H 2.2583 1.3196 -0.0604
C -1.2028 -1.3259 -2.0248
H -1.4684 1.2889 0.2988
C -1.6600 -0.6215 2.3624
H 0.1809 -1.7101 2.3726
H 0.1685 -2.5854 -3.0836
H 0.0143 -0.6267 3.7413
H 1.0573 1.4482 -1.3307
C -1.4057 0.0959 -1.4588
C 0.4303 0.2900 0.3890
C -0.0169 -1.5138 -2.9743
H 1.4060 3.6024 -0.3303
H 2.1886 -2.1725 -1.2240
C 0.6153 0.3700 1.9325
C 0.8279 2.8637 0.2238
C -0.1719 -0.7196 2.6691
H -0.8074 1.9627 2.3800
H -1.0927 -2.0299 -1.2077
H -2.4596 0.3601 -1.5698
C -1.0802 0.2983 0.0362
H 2.0455 -1.0807 -3.3146
H -2.0691 0.3155 2.7456
S 1.2305 3.1058 1.9606
H -2.1996 -1.4239 2.8680
H 0.3948 1.6742 3.6257
C 0.2417 1.7225 2.5470
H -1.5652 -1.7310 0.5630
C 1.1932 1.4659 -0.2530
C -1.8697 -0.7281 0.8603
C 1.2771 -0.8114 -2.5848
H -0.8637 0.8255 -2.0655
H -0.2280 3.0867 0.0638
N 0.9893 -1.0137 -0.0496
H 1.1430 0.2619 -2.7030
H 1.4761 -1.4360 0.7279

**C1CCN[C@]23NCCCO[C@H]2C[C@H]3CC1, C12H22N2O**

Frequencies (harmonic, cm-1): 78, 79, 119, 133, 181, 221, 241, 257, 294, 304, 320, 346, 363, 390, 433, 445, 466, 497, 545, 581, 611, 644, 673, 722, 733, 758, 810, 828, 852, 866, 883, 886, 918, 957, 972, 993, 1014, 1021, 1048, 1062, 1067, 1075, 1110, 1128, 1132, 1137, 1145, 1156, 1169, 1189, 1214, 1222, 1252, 1260, 1269, 1271, 1282, 1296, 1303, 1314, 1328, 1344, 1363, 1378, 1382, 1384, 1394, 1395, 1399, 1405, 1421, 1429, 1469, 1480, 1484, 1488, 1488, 1493, 1495, 1505, 1507, 1513, 1515, 3006, 3013, 3017, 3020, 3021, 3028, 3030, 3042, 3055, 3057, 3059, 3062, 3066, 3070, 3074, 3074, 3082, 3093, 3111, 3142, 3536, 3556
Zero-point energy: 890 kJ/mol
Entropy at 298.15 K (vibrations below 60 cm^-1 counted as 60): 467.8 J/(mol K)
Rotational constants (GHz): 1.052, 0.474, 0.415

37
C12H22N2O
H 1.3406 2.2723 0.8113
H -2.1482 -0.6298 1.2199
C 0.2329 0.4803 0.3662
H 0.2095 -0.5985 2.6019
H 2.4221 0.1503 -1.1196
H -2.1356 -1.3951 -1.0305
C -2.8490 0.5671 -0.4315
C -2.1854 0.4291 0.9472
H -1.6649 -0.7042 -3.4635
H 0.2772 -1.0778 -1.9945
H 2.2785 -1.4279 3.3206
H 3.9803 -0.4230 1.9842
C -0.0366 -0.0630 -2.2525
H -0.3504 -1.4486 0.1376
H -3.9242 0.5006 -0.2513
H 0.1333 -2.2844 2.1112
C 1.8914 1.0734 -0.8986
H -0.8968 2.0050 1.0816
C 0.3792 0.8783 -1.1424
C 1.5697 1.2264 0.5987
H 2.3852 1.9093 -1.3881
O 2.4669 0.8476 1.6088
N -0.8640 0.9972 1.1556
C -2.4954 -0.4766 -1.5075
H 3.1201 -0.7590 0.4841
H -1.7982 0.9582 -2.9419
C 0.6469 -1.3396 1.9312
N 0.4272 -0.9431 0.5359
H -3.4236 -0.7611 -2.0056
H -2.6734 1.5755 -0.8176
H 0.5283 0.2078 -3.1490
C 2.9930 -0.4689 1.5259
H -0.0989 1.8529 -1.2788
H 2.4832 -2.4883 1.9298
C -1.5200 -0.0452 -2.6046
C 2.1340 -1.5006 2.2413
H -2.8347 0.9032 1.6845